Reaction energies (computed, isolated molecules, 298.15 K, machine-learned potential, ±3 kJ/mol)

| reaction | type | heat of reaction (kJ/mol) | Gibbs energy of reaction (kJ/mol) | log10 K |
| --- | --- | --- | --- | --- |
| NC1CC(=O)N(Br)C1 + chlorine, ClCl → NC1CN(Br)C(=O)C1Cl + hydrogen chloride, Cl | chlorination of a saturated carbon | -115.0 | -112.5 | 19.7 |
| NC1CC(=O)N(Br)C1 + chlorine, ClCl → NC1CC(=O)N(Br)C1Cl + hydrogen chloride, Cl | chlorination of a saturated carbon | -138.8 | -135.2 | 23.7 |